# Calculated enthalpies of homolysis (gas phase, 298.15 K, from a machine-learned potential, ±0.5 kcal/mol)

## CC#CCC(=O)C(O)O

bond: radicals formed | enthalpy of homolysis (kcal/mol)
- C-C: [CH2]C#CC + O=[C]C(O)O | 74.9
- C-H: CC#CCC(=O)[C](O)O + [H] (hydrogen atom) | 78.5
- C-O: CC#CCC(=O)[CH]O + [OH] (hydroxyl radical) | 80.9
- C-H: CC#C[CH]C(=O)C(O)O + [H] (hydrogen atom) | 83.5
- C-C: CC#CC[C]=O + O[CH]O | 83.7
- C-H: [CH2]C#CCC(=O)C(O)O + [H] (hydrogen atom) | 91.3
- O-H: CC#CCC(=O)C([O])O + [H] (hydrogen atom) | 103.4
- C-C: [C]#CC + [CH2]C(=O)C(O)O | 116.9
- C-C: [CH3] (methyl radical) + [C]#CCC(=O)C(O)O | 126.4

## C=CCOC=CCCl

- C-O: [CH2]C=C (allyl radical) + [O]C=CCCl | 49.1
- C-Cl: [CH2]C=COCC=C + [Cl] (chlorine atom) | 69.1
- C-H: C=C[CH]OC=CCCl + [H] (hydrogen atom) | 83.1
- C-H: C=CCOC=C[CH]Cl + [H] (hydrogen atom) | 84.8
- C-C: [CH]=C (vinyl radical) + [CH2]OC=CCCl | 98.8
- C-C: [CH]=COCC=C + [CH2]Cl | 100.5
- C-O: C=CC[O] + [CH]=CCCl | 101.7
- C-H: C=[C]COC=CCCl + [H] (hydrogen atom) | 109.2
- C-H: C=CCO[C]=CCCl + [H] (hydrogen atom) | 109.8
- C-H: C=CCOC=[C]CCl + [H] (hydrogen atom) | 111.2
- C-H: [CH]=CCOC=CCCl + [H] (hydrogen atom) | 111.6